**Calculated reaction enthalpies from bond strengths (isolated molecules, 298.15 K, bond dissociation enthalpies in kJ/mol, ±2 kJ/mol)**

O=c1ccn(-c2ccc([N+](=O)[O-])cc2)cc1 + water (O) → O=c1ccn(O)cc1 + nitrobenzene (O=[N+]([O-])c1ccccc1); broken N-C in O=c1ccn(-c2ccc([N+](=O)[O-])cc2)cc1 373, O-H in water (O) 496; formed N-O in O=c1ccn(O)cc1 203, C-H in nitrobenzene (O=[N+]([O-])c1ccccc1) 474; ΔH 869 - 677 = 192 kJ/mol

FC(F)(F)OCCl + methane (C) → COC(F)(F)F + chloromethane (CCl); broken O-C in FC(F)(F)OCCl 393, C-H in methane (C) 438; formed O-C in COC(F)(F)F 407, C-H in chloromethane (CCl) 415; ΔH 831 - 822 = 9 kJ/mol

O=[N+]([O-])C1CC1Cc1ccccc1 + hydrogen ([H][H]) → O=[NH+][O-] + benzylcyclopropane (c1ccc(CC2CC2)cc1); broken N-C in O=[N+]([O-])C1CC1Cc1ccccc1 302, H-H in hydrogen ([H][H]) 435; formed N-H in O=[NH+][O-] 294, C-H in benzylcyclopropane (c1ccc(CC2CC2)cc1) 455; ΔH 737 - 749 = -12 kJ/mol

CC(=O)NCC(=N)OCS(C)(=O)=O + methane (C) → ethane (CC) + CS(=O)(=O)COC(=N)CNC=O; broken C-C in CC(=O)NCC(=N)OCS(C)(=O)=O 380, C-H in methane (C) 438; formed C-C in ethane (CC) 377, C-H in CS(=O)(=O)COC(=N)CNC=O 400; ΔH 818 - 777 = 41 kJ/mol

BCc1ccc(Cl)cc1 + chloromethane (CCl) → BCC + Clc1ccc(Cl)cc1; broken C-C in BCc1ccc(Cl)cc1 399, C-Cl in chloromethane (CCl) 350; formed C-C in BCC 335, C-Cl in Clc1ccc(Cl)cc1 406; ΔH 749 - 741 = 8 kJ/mol

COC(=O)C=CCCO + hydrogen sulfide (S) → O=C(C=CCCO)OCS + hydrogen ([H][H]); broken C-H in COC(=O)C=CCCO 414, S-H in hydrogen sulfide (S) 380; formed C-S in O=C(C=CCCO)OCS 307, H-H in hydrogen ([H][H]) 435; ΔH 794 - 742 = 52 kJ/mol